Conformers, calculated (gas phase, atoms numbered as in the SMILES, hydrogens last, ±0.1 kcal/mol)

C[C@H]1OC[C@H](S(C)(=O)=O)[C@H]1C#Cn1cnc2c1SCCC2

conformer,shape,relative energy (kcal/mol)
1,C4-C5-S6-C7 174°,0.00
2,C4-C5-S6-C7 174°,0.08
3,C4-C5-S6-C7 177°,0.23
4,C4-C5-S6-C7 176°,0.54
5,C4-C5-S6-C7 -54°,2.02

C[C@H]1OC[C@@H](S(C)(=O)=O)[C@H]1C#Cn1cnc2c1SCCC2

conformer,shape,relative energy (kcal/mol)
1,C4-C5-S6-C7 60°,0.00
2,C4-C5-S6-C7 63°,0.03
3,C4-C5-S6-C7 172°,0.50
4,C4-C5-S6-C7 172°,0.50
5,C4-C5-S6-C7 58°,0.60

C[C@H]1OC[C@@H](S(C)(=O)=O)[C@@H]1C#Cn1cnc2c1SCCC2

conformer,shape,relative energy (kcal/mol)
1,C4-C5-S6-C7 -177°,0.00
2,C4-C5-S6-C7 -177°,0.67
3,C4-C5-S6-C7 53°,1.32
4,C4-C5-S6-C7 -176°,1.78
5,C4-C5-S6-C7 54°,1.91

C[C@H]1OCC[C@H](C(F)(F)F)[C@H]1[C@@H](O)[C@H]1CC[C@H](F)C1

conformer,shape,relative energy (kcal/mol)
1,C5-C6-C7-F8 166°; C6-C11-C12-O13 54°; C11-C12-O13-H31 -84°; C11-C12-C14-C15 59°; C1 on C2 axial; C7 on C6 equatorial; C12 on C11 equatorial,0.00
2,C5-C6-C7-F8 47°; C6-C11-C12-O13 55°; C11-C12-O13-H31 -84°; C11-C12-C14-C15 155°; C1 on C2 axial; C7 on C6 equatorial; C12 on C11 equatorial,1.74
3,C5-C6-C7-F8 180°; C6-C11-C12-O13 72°; C11-C12-O13-H31 21°; C11-C12-C14-C15 57°; hydrogen bond O13-H···O3 1.94 Å,2.52
4,C5-C6-C7-F8 50°; C6-C11-C12-O13 149°; C11-C12-O13-H31 -178°; C11-C12-C14-C15 -179°; C1 on C2 axial; C7 on C6 equatorial; C12 on C11 equatorial,3.77

C[C@H]1OCC[C@H](C(F)(F)F)[C@@H]1[C@H](O)[C@@H]1CC[C@H](F)C1

conformer,shape,relative energy (kcal/mol)
1,C5-C6-C7-F8 63°; C6-C11-C12-O13 -132°; C11-C12-O13-H31 59°; C11-C12-C14-C15 -174°; C1 on C2 axial; C7 on C6 equatorial; C12 on C11 axial; hydrogen bond O13-H···O3 2.14 Å,0.00
2,C5-C6-C7-F8 65°; C6-C11-C12-O13 -67°; C11-C12-O13-H31 171°; C11-C12-C14-C15 -63°,1.16
3,C5-C6-C7-F8 -176°; C6-C11-C12-O13 -66°; C11-C12-O13-H31 173°; C11-C12-C14-C15 -63°,1.18
4,C5-C6-C7-F8 67°; C6-C11-C12-O13 -67°; C11-C12-O13-H31 -162°; C11-C12-C14-C15 -153°,2.17
5,C5-C6-C7-F8 64°; C6-C11-C12-O13 -53°; C11-C12-O13-H31 93°; C11-C12-C14-C15 -156°; C1 on C2 axial; C7 on C6 equatorial; C12 on C11 axial,3.59

C[C@H]1OCC[C@H](C(F)(F)F)[C@@H]1[C@@H](O)[C@H]1CC[C@@H](F)C1

conformer,shape,relative energy (kcal/mol)
1,C5-C6-C7-F8 -54°; C6-C11-C12-O13 80°; C11-C12-O13-H31 93°; C11-C12-C14-C15 -179°; C1 on C2 axial; C7 on C6 equatorial; C12 on C11 axial,0.00
2,C5-C6-C7-F8 -58°; C6-C11-C12-O13 -46°; C11-C12-O13-H31 80°; C11-C12-C14-C15 53°,0.31
3,C5-C6-C7-F8 -56°; C6-C11-C12-O13 166°; C11-C12-O13-H31 -78°; C11-C12-C14-C15 162°; C1 on C2 axial; C7 on C6 equatorial; C12 on C11 axial,0.63
4,C5-C6-C7-F8 -178°; C6-C11-C12-O13 -47°; C11-C12-O13-H31 -175°; C11-C12-C14-C15 55°,1.44